Bonds broken and formed (computed, gas phase, 298.15 K, bond dissociation enthalpies in kJ/mol, ±1.9 kJ/mol)

CCC(O)C#N + ammonia (N) → CC(N)C(O)C#N + hydrogen ([H][H])
Broken: C-H in CCC(O)C#N 420.8, N-H in ammonia (N) 448.6
Formed: C-N in CC(N)C(O)C#N 380.6, H-H in hydrogen ([H][H]) 435.4
ΔH = 869.4 - 816.0 = 53.4 kJ/mol

Cc1ccc(CCO)o1 + hydrogen ([H][H]) → Cc1ccc(C)o1 + methanol (CO)
Broken: C-C in Cc1ccc(CCO)o1 301.6, H-H in hydrogen ([H][H]) 435.4
Formed: C-H in Cc1ccc(C)o1 360.9, C-H in methanol (CO) 401.6
ΔH = 737.0 - 762.5 = -25.5 kJ/mol